Distorted molecules, calculated positions (bohr) and forces (hartree/bohr, ±0.00018). Atoms in the order of the SMILES, hydrogens last

## CO/C(Cc1ccccc1)=N\CS(C)(=O)=O

Energy above the relaxed shape: 0.2522 hartree

C1: at (-3.439, 1.470, -3.886); force (-0.0099, -0.0212, -0.0571)
O2: at (-3.358, -0.655, -2.307); force (0.0104, 0.0015, 0.0601)
C3: at (-2.815, -0.032, 0.301); force (0.0239, 0.0465, -0.0755)
C4: at (-1.894, 2.669, 0.587); force (0.0899, -0.0829, 0.1360)
C5: at (0.872, 3.345, -0.036); force (-0.0598, -0.0359, -0.0287)
C6: at (2.502, 1.390, -0.609); force (0.0047, 0.0091, 0.0111)
C7: at (4.891, 1.999, -1.337); force (0.0786, 0.0807, -0.0353)
C8: at (5.650, 4.816, -1.801); force (-0.1107, -0.1067, 0.0416)
C9: at (3.465, 6.397, -1.315); force (0.3580, 0.1593, -0.1209)
C10: at (1.388, 5.853, -0.687); force (-0.2694, -0.0731, 0.1125)
N11: at (-2.730, -1.662, 1.990); force (0.0159, 0.0348, 0.0209)
C12: at (-3.117, -3.996, 1.118); force (-0.0430, -0.1389, 0.0653)
S13: at (-0.433, -6.245, 1.235); force (0.0674, 0.1550, 0.0055)
C14: at (0.774, -6.073, 4.416); force (-0.1731, 0.0611, 0.0253)
O15: at (-1.156, -8.652, 0.676); force (-0.0344, -0.0960, -0.0248)
O16: at (1.423, -4.848, -0.317); force (-0.0162, -0.0296, 0.0171)
H17: at (-1.621, 2.443, -4.126); force (-0.0090, 0.0041, 0.0125)
H18: at (-3.712, 0.551, -5.819); force (-0.0025, 0.0160, 0.0228)
H19: at (-5.131, 2.591, -3.462); force (0.0115, 0.0060, -0.0027)
H20: at (-3.214, 3.907, 0.298); force (-0.0696, 0.0777, -0.0231)
H21: at (-1.714, 2.589, 3.378); force (-0.0104, 0.0072, -0.0763)
H22: at (2.049, -0.563, -0.492); force (-0.0095, -0.0126, 0.0060)
H23: at (6.415, 0.631, -1.775); force (-0.0179, 0.0042, 0.0047)
H24: at (7.346, 5.185, -2.715); force (0.0257, 0.0166, -0.0076)
H25: at (4.306, 8.628, -1.748); force (-0.0401, -0.0566, 0.0134)
H26: at (-0.204, 7.091, -0.170); force (0.0145, 0.0045, -0.0111)
H27: at (-4.058, -4.442, -0.545); force (-0.0030, 0.0047, -0.0469)
H28: at (-4.511, -5.161, 2.404); force (0.0218, 0.0237, -0.0074)
H29: at (-0.765, -7.035, 5.754); force (0.0332, 0.0123, -0.0314)
H30: at (2.388, -6.869, 4.674); force (0.1066, -0.0462, 0.0086)
H31: at (0.531, -4.024, 5.049); force (0.0164, -0.0252, -0.0143)

## C=CC[C@H](C#N)C(=O)O

Energy above the relaxed shape: 0.0859 hartree

C1: at (1.936, 4.928, 0.398); force (0.0573, 0.0820, -0.0514)
C2: at (0.791, 3.086, 1.395); force (-0.0401, -0.0591, 0.0139)
C3: at (1.328, 0.422, 0.679); force (-0.0625, -0.0267, 0.0711)
C4: at (-1.000, -1.004, -0.503); force (0.0441, 0.0452, -0.0396)
C5: at (-3.112, -0.842, 1.035); force (-0.1762, -0.0222, 0.1753)
N6: at (-4.865, -0.891, 2.740); force (0.1357, 0.0078, -0.1359)
C7: at (-0.257, -3.630, -1.441); force (-0.1238, 0.0551, 0.0312)
O8: at (1.490, -4.697, -0.788); force (0.1137, -0.0533, 0.0120)
O9: at (-2.385, -4.742, -2.264); force (0.0329, -0.0655, -0.0552)
H10: at (1.525, 6.860, 0.892); force (-0.0042, 0.0026, 0.0033)
H11: at (3.403, 4.835, -1.081); force (-0.0062, -0.0086, 0.0110)
H12: at (-0.760, 3.574, 2.605); force (-0.0044, -0.0097, 0.0121)
H13: at (2.566, 0.261, -0.766); force (0.0569, -0.0021, -0.0323)
H14: at (1.726, -0.647, 2.520); force (0.0080, 0.0097, -0.0318)
H15: at (-1.569, 0.199, -2.095); force (0.0054, -0.0051, -0.0090)
H16: at (-1.610, -6.462, -2.977); force (-0.0365, 0.0498, 0.0250)

## COC(=O)[C@H]1N[C@@H]1Cl

Energy above the relaxed shape: 0.0463 hartree

C1: at (2.378, -2.160, 3.625); force (0.1004, 0.0196, 0.0357)
O2: at (0.529, -2.115, 1.900); force (-0.0277, -0.0295, -0.0100)
C3: at (0.250, 0.036, 0.897); force (-0.0781, 0.0221, -0.1249)
O4: at (1.198, 2.021, 1.206); force (0.0390, 0.0358, 0.0373)
C5: at (-1.668, -0.074, -1.480); force (-0.0279, -0.0248, 0.0647)
N6: at (-2.983, 2.428, -1.959); force (0.0002, -0.0308, -0.0136)
C7: at (-1.173, 1.422, -3.742); force (-0.0100, -0.0156, 0.0086)
Cl8: at (-2.509, 0.057, -6.479); force (0.0069, 0.0109, -0.0029)
H9: at (2.651, -4.097, 4.095); force (-0.0051, -0.0102, 0.0208)
H10: at (4.370, -1.666, 2.735); force (-0.0401, -0.0026, 0.0122)
H11: at (2.125, -0.718, 5.174); force (-0.0009, -0.0243, -0.0114)
H12: at (-3.029, -1.792, -1.394); force (0.0277, 0.0333, -0.0110)
H13: at (-2.225, 3.752, -0.844); force (0.0119, 0.0089, 0.0045)
H14: at (0.692, 2.194, -3.878); force (0.0037, 0.0071, -0.0099)